**Calculated conformers (isolated molecules, atoms numbered as in the SMILES, hydrogens last, ±0.1 kcal/mol)**

CC(=O)[C@H](O)/C=C\C(=O)CC#N:

conformer: shape | relative energy (kcal/mol)
1: C1-C2-C4-O5 -178°; C2-C4-O5-H17 0°; C2-C4-C6-C7 -98°; C6-C7-C8-O9 15°; C7-C8-C10-C11 -47°; hydrogen bond O5-H···O3 1.94 Å | 0.00
2: C1-C2-C4-O5 -177°; C2-C4-O5-H17 0°; C2-C4-C6-C7 -99°; C6-C7-C8-O9 16°; C7-C8-C10-C11 -179°; hydrogen bond O5-H···O3 1.94 Å | 0.81
3: C1-C2-C4-O5 -26°; C2-C4-O5-H17 165°; C2-C4-C6-C7 -173°; C6-C7-C8-O9 -12°; C7-C8-C10-C11 42°; hydrogen bond O5-H···O9 1.93 Å | 2.12
4: C1-C2-C4-O5 -27°; C2-C4-O5-H17 165°; C2-C4-C6-C7 -173°; C6-C7-C8-O9 -13°; C7-C8-C10-C11 -38°; hydrogen bond O5-H···O9 1.92 Å | 2.15

CCC[C@H](C=O)c1ccc(OC)cc1:

1: C1-C2-C3-C4 180°; C2-C3-C4-C5 -175°; C3-C4-C5-O6 -5°; C3-C4-C7-C8 -116°; C9-C10-O11-C12 180° | 0.00
2: C1-C2-C3-C4 63°; C2-C3-C4-C5 -179°; C3-C4-C5-O6 -3°; C3-C4-C7-C8 -117°; C9-C10-O11-C12 0° | 0.24
3: C1-C2-C3-C4 -67°; C2-C3-C4-C5 -69°; C3-C4-C5-O6 -14°; C3-C4-C7-C8 67°; C9-C10-O11-C12 -1° | 0.98
4: C1-C2-C3-C4 -177°; C2-C3-C4-C5 70°; C3-C4-C5-O6 7°; C3-C4-C7-C8 -91°; C9-C10-O11-C12 -180° | 1.00
5: C1-C2-C3-C4 179°; C2-C3-C4-C5 -70°; C3-C4-C5-O6 118°; C3-C4-C7-C8 -147°; C9-C10-O11-C12 0° | 1.06

COCCC(=S)CF:

1: C1-O2-C3-C4 69°; O2-C3-C4-C5 49°; C3-C4-C5-S6 -120°; C4-C5-C7-F8 33° | 0.00
2: C1-O2-C3-C4 178°; O2-C3-C4-C5 55°; C3-C4-C5-S6 -123°; C4-C5-C7-F8 34° | 0.06
3: C1-O2-C3-C4 80°; O2-C3-C4-C5 62°; C3-C4-C5-S6 94°; C4-C5-C7-F8 -31° | 0.23
4: C1-O2-C3-C4 -179°; O2-C3-C4-C5 -180°; C3-C4-C5-S6 -106°; C4-C5-C7-F8 18° | 0.89

CC#C[C@H]1CCC=C[C@@H]1CC(=O)O:

1: C8-C9-C10-C11 68°; C9-C10-C11-O12 13°; C10-C11-O13-H27 -178° | 0.00
2: C8-C9-C10-C11 63°; C9-C10-C11-O12 -108°; C10-C11-O13-H27 -178° | 0.77
3: C8-C9-C10-C11 -54°; C9-C10-C11-O12 -74°; C10-C11-O13-H27 -178° | 1.08
4: C8-C9-C10-C11 157°; C9-C10-C11-O12 -43°; C10-C11-O13-H27 177° | 1.30
5: C8-C9-C10-C11 65°; C9-C10-C11-O12 14°; C10-C11-O13-H27 -178° | 1.55

COC(=O)CC(=O)OC(=O)CS:

1: C1-O2-C3-O4 0°; O2-C3-C5-C6 -174°; C3-C5-C6-O7 -102°; C5-C6-O8-C9 -162°; C6-O8-C9-O10 -139° | 0.00
2: C1-O2-C3-O4 -3°; O2-C3-C5-C6 -71°; C3-C5-C6-O7 -12°; C5-C6-O8-C9 -163°; C6-O8-C9-O10 -147° | 0.69
3: C1-O2-C3-O4 3°; O2-C3-C5-C6 10°; C3-C5-C6-O7 -131°; C5-C6-O8-C9 17°; C6-O8-C9-O10 20° | 1.06
4: C1-O2-C3-O4 1°; O2-C3-C5-C6 -175°; C3-C5-C6-O7 -104°; C5-C6-O8-C9 -165°; C6-O8-C9-O10 -128° | 1.45
5: C1-O2-C3-O4 3°; O2-C3-C5-C6 84°; C3-C5-C6-O7 -2°; C5-C6-O8-C9 -174°; C6-O8-C9-O10 -139° | 1.76

CN([C@H]1CCCC[C@H]2CC[C@@H]2C1)[C@]12CCN[C@@H]1COC2:

1: C1-N2-C3-C4 -85°; C1-N2-C13-C14 136° | 0.00
2: C1-N2-C3-C4 -76°; C1-N2-C13-C14 -64° | 0.31
3: C1-N2-C3-C4 -43°; C1-N2-C13-C14 75° | 2.99
4: C1-N2-C3-C4 -74°; C1-N2-C13-C14 -61° | 3.37